# Computed conformers of CO[C@]1(C)CN[C@H]2[C@H](C)[C@](OCn3ccnc3)(OC(F)(F)F)C[C@@H]21 (isolated molecules, atoms numbered as in the SMILES, hydrogens last, from a machine-learned potential, ±0.4 kJ/mol)

conformer,shape,relative energy (kJ/mol)
1,C1-O2-C3-C4 52°; C8-C10-O11-C12 -52°; C10-O11-C12-N13 -173°; O11-C12-N13-C14 -84°; C8-C10-O18-C19 175°,0.0
2,C1-O2-C3-C4 53°; C8-C10-O11-C12 -53°; C10-O11-C12-N13 94°; O11-C12-N13-C14 -123°; C8-C10-O18-C19 173°,0.2
3,C1-O2-C3-C4 52°; C8-C10-O11-C12 -57°; C10-O11-C12-N13 -92°; O11-C12-N13-C14 103°; C8-C10-O18-C19 -161°,4.7
4,C1-O2-C3-C4 -45°; C8-C10-O11-C12 -63°; C10-O11-C12-N13 164°; O11-C12-N13-C14 -79°; C8-C10-O18-C19 -163°,6.1
5,C1-O2-C3-C4 -45°; C8-C10-O11-C12 -52°; C10-O11-C12-N13 -174°; O11-C12-N13-C14 -83°; C8-C10-O18-C19 175°,7.7